# Bonds broken and formed (computed, isolated molecules, 298.15 K, bond dissociation enthalpies in kJ/mol, ±2 kJ/mol)

CC(=O)OC=CCC(F)(F)F + Cl (hydrogen chloride) → CC(=O)Cl (acetyl chloride) + OC=CCC(F)(F)F; broken C-O in CC(=O)OC=CCC(F)(F)F 313, Cl-H in Cl (hydrogen chloride) 431; formed C-Cl in CC(=O)Cl (acetyl chloride) 352, O-H in OC=CCC(F)(F)F 350; ΔH 744 - 702 = 42 kJ/mol

CSC(N)C(=O)NCOC(C)=O + BrBr (bromine) → CSC(N)C(=O)NCBr + CC(=O)OBr; broken C-O in CSC(N)C(=O)NCOC(C)=O 362, Br-Br in BrBr (bromine) 192; formed C-Br in CSC(N)C(=O)NCBr 274, O-Br in CC(=O)OBr 178; ΔH 554 - 452 = 102 kJ/mol

NC(O)Cc1ccc([N+](=O)[O-])cc1 + ClCl (chlorine) → NC(O)(Cl)Cc1ccc([N+](=O)[O-])cc1 + Cl (hydrogen chloride); broken C-H in NC(O)Cc1ccc([N+](=O)[O-])cc1 393, Cl-Cl in ClCl (chlorine) 242; formed C-Cl in NC(O)(Cl)Cc1ccc([N+](=O)[O-])cc1 350, H-Cl in Cl (hydrogen chloride) 431; ΔH 635 - 781 = -146 kJ/mol

CS(=O)(=O)c1cc(Cl)on1 + Cl (hydrogen chloride) → CS(=O)(=O)c1noc(Cl)c1Cl + [H][H] (hydrogen); broken C-H in CS(=O)(=O)c1cc(Cl)on1 521, Cl-H in Cl (hydrogen chloride) 431; formed C-Cl in CS(=O)(=O)c1noc(Cl)c1Cl 424, H-H in [H][H] (hydrogen) 435; ΔH 952 - 859 = 93 kJ/mol

C#CN1CCN(Br)CC1 + N (ammonia) → NBr + C#CN1CCNCC1; broken Br-N in C#CN1CCN(Br)CC1 200, N-H in N (ammonia) 449; formed Br-N in NBr 218, N-H in C#CN1CCNCC1 396; ΔH 649 - 614 = 35 kJ/mol